**Bond lengths and angles (computed, isolated molecules, atoms numbered as in the SMILES, hydrogens last)**

CO[C@]1(C)C[C@@](OC)(N(C)C)CO1

bond	length (Å)
C1-O2	1.416
O2-C3	1.413
C3-C4	1.512
C3-C5	1.528
C5-C6	1.542
C6-O7	1.410
O7-C8	1.417
C6-N9	1.462
N9-C10	1.455
N9-C11	1.453
C6-C12	1.539
C12-O13	1.419
O13-C3	1.418
C1-H14	1.090
C1-H15	1.086
C1-H16	1.091
C4-H17	1.088
C4-H18	1.088
C4-H19	1.088
C5-H20	1.085
C5-H21	1.089
C8-H22	1.093
C8-H23	1.089
C8-H24	1.086
C10-H25	1.100
C10-H26	1.086
C10-H27	1.089
C11-H28	1.101
C11-H29	1.086
C11-H30	1.089
C12-H31	1.086
C12-H32	1.092

angle	value (degrees)
C1-O2-C3	115.0
O2-C3-C4	112.7
O2-C3-C5	105.6
O2-C3-O13	110.5
C4-C3-C5	115.4
C4-C3-O13	107.3
C5-C3-O13	105.1
C3-C5-C6	105.2
C5-C6-O7	107.4
C5-C6-N9	115.2
C5-C6-C12	102.3
O7-C6-N9	108.9
O7-C6-C12	111.7
N9-C6-C12	111.2

CO[C@]1(C)C[C@H](S)[C@@](C)(O[C@H](c2nc(F)ns2)[N+](=O)[O-])C1

bond	length (Å)
C1-O2	1.413
O2-C3	1.430
C3-C4	1.519
C3-C5	1.552
C5-C6	1.529
C6-S7	1.808
C6-C8	1.539
C8-C9	1.516
C8-O10	1.445
O10-C11	1.366
C11-C12	1.498
C12:N13	1.306
N13:C14	1.354
C14-F15	1.310
C14:N16	1.301
N16:S17	1.645
C11-N18	1.547
N18=O19	1.216
N18-O20	1.214
C8-C21	1.526
C21-C3	1.536
S17:C12	1.710
C1-H22	1.093
C1-H23	1.086
C1-H24	1.091
C4-H25	1.090
C4-H26	1.090
C4-H27	1.089
C5-H28	1.090
C5-H29	1.089
C6-H30	1.092
S7-H31	1.339
C9-H32	1.089
C9-H33	1.089
C9-H34	1.089
C11-H35	1.087
C21-H36	1.090
C21-H37	1.088

angle	value (degrees)
C1-O2-C3	115.2
O2-C3-C4	111.6
O2-C3-C5	110.8
O2-C3-C21	105.3
C4-C3-C5	112.6
C4-C3-C21	111.4
C5-C3-C21	104.7
C3-C5-C6	105.6
C5-C6-S7	114.7
C5-C6-C8	103.8
S7-C6-C8	118.0
C6-C8-C9	114.5
C6-C8-O10	112.8
C6-C8-C21	100.8

CO[C@]1(C)CC[C@@H]([C@@H](C)Oc2nc(C(C)=O)no2)N1

bond	length (Å)
C1-O2	1.412
O2-C3	1.442
C3-C4	1.515
C3-C5	1.527
C5-C6	1.540
C6-C7	1.541
C7-C8	1.529
C8-C9	1.509
C8-O10	1.472
O10-C11	1.298
C11:N12	1.299
N12:C13	1.369
C13-C14	1.494
C14-C15	1.499
C14=O16	1.209
C13:N17	1.305
N17:O18	1.402
C7-N19	1.455
N19-C3	1.440
O18:C11	1.340
C1-H20	1.092
C1-H21	1.087
C1-H22	1.094
C4-H23	1.089
C4-H24	1.088
C4-H25	1.089
C5-H26	1.088
C5-H27	1.087
C6-H28	1.091
C6-H29	1.088
C7-H30	1.097
C8-H31	1.088
C9-H32	1.088
C9-H33	1.087
C9-H34	1.089
C15-H35	1.089
C15-H36	1.089
C15-H37	1.085
N19-H38	1.012

angle	value (degrees)
C1-O2-C3	115.3
O2-C3-C4	110.8
O2-C3-C5	103.8
O2-C3-N19	113.1
C4-C3-C5	115.2
C4-C3-N19	111.3
C5-C3-N19	102.2
C3-C5-C6	104.4
C5-C6-C7	104.9
C6-C7-C8	111.4
C6-C7-N19	101.8
C8-C7-N19	114.5
C7-C8-C9	115.3
C7-C8-O10	113.0

CO[C@]1(C)CC[C@@H](C(F)(F)F)C1

bond	length (Å)
C1-O2	1.411
O2-C3	1.432
C3-C4	1.516
C3-C5	1.530
C5-C6	1.529
C6-C7	1.549
C7-C8	1.502
C8-F9	1.341
C8-F10	1.344
C8-F11	1.340
C7-C12	1.539
C12-C3	1.524
C1-H13	1.093
C1-H14	1.086
C1-H15	1.092
C4-H16	1.089
C4-H17	1.090
C4-H18	1.089
C5-H19	1.089
C5-H20	1.091
C6-H21	1.087
C6-H22	1.088
C7-H23	1.088
C12-H24	1.087
C12-H25	1.090

angle	value (degrees)
C1-O2-C3	116.1
O2-C3-C4	111.9
O2-C3-C5	110.6
O2-C3-C12	103.7
C4-C3-C5	114.5
C4-C3-C12	113.5
C5-C3-C12	101.7
C3-C5-C6	103.8
C5-C6-C7	104.8
C6-C7-C8	112.0
C6-C7-C12	106.0
C8-C7-C12	111.6
C7-C8-F9	111.8
C7-C8-F10	112.2

CO[C@]1(C)CC[C@H](CBr)[C@]1(C)O

bond	length (Å)
C1-O2	1.413
O2-C3	1.426
C3-C4	1.522
C3-C5	1.535
C5-C6	1.541
C6-C7	1.544
C7-C8	1.511
C8-Br9	1.953
C7-C10	1.534
C10-C11	1.517
C10-O12	1.425
C10-C3	1.546
C1-H13	1.086
C1-H14	1.091
C1-H15	1.092
C4-H16	1.088
C4-H17	1.089
C4-H18	1.089
C5-H19	1.089
C5-H20	1.089
C6-H21	1.089
C6-H22	1.088
C7-H23	1.091
C8-H24	1.085
C8-H25	1.084
C11-H26	1.090
C11-H27	1.089
C11-H28	1.089
O12-H29	0.964

angle	value (degrees)
C1-O2-C3	115.5
O2-C3-C4	110.9
O2-C3-C5	113.6
O2-C3-C10	105.2
C4-C3-C5	111.5
C4-C3-C10	112.7
C5-C3-C10	102.5
C3-C5-C6	105.2
C5-C6-C7	106.5
C6-C7-C8	114.1
C6-C7-C10	105.0
C8-C7-C10	111.9
C7-C8-Br9	110.5
C7-C10-C11	114.5